Bond lengths and angles (calculated, gas phase, atoms numbered as in the SMILES, hydrogens last)

C#CC[C@@H](O)[C@@H](O)c1ccc([N+](=O)[O-])cc1

bond     length (Å)
C1#C2    1.206
C2-C3    1.460
C3-C4    1.529
C4-O5    1.417
C4-C6    1.530
C6-O7    1.410
C6-C8    1.504
C8:C9    1.396
C9:C10   1.386
C10:C11  1.387
C11-N12  1.468
N12=O13  1.222
N12-O14  1.222
C11:C15  1.385
C15:C16  1.389
C16:C8   1.393

angle        value (degrees)
C1-C2-C3     175.7
C2-C3-C4     110.2
C3-C4-O5     111.3
C3-C4-C6     112.5
O5-C4-C6     104.5
C4-C6-O7     110.1
C4-C6-C8     111.8
O7-C6-C8     109.5
C6-C8-C9     119.3
C6-C8-C16    121.1
C9-C8-C16    119.5
C8-C9-C10    120.8
C9-C10-C11   118.3
C10-C11-N12  118.8

C#CCC[C@@H](O)[C@@H](O)C(C)(C)C

bond    length (Å)
C1#C2   1.206
C2-C3   1.463
C3-C4   1.531
C4-C5   1.515
C5-O6   1.438
C5-C7   1.533
C7-O8   1.417
C7-C9   1.539
C9-C10  1.532
C9-C11  1.529
C9-C12  1.527

angle       value (degrees)
C1-C2-C3    177.8
C2-C3-C4    112.0
C3-C4-C5    112.3
C4-C5-O6    106.0
C4-C5-C7    116.3
O6-C5-C7    106.6
C5-C7-O8    109.7
C5-C7-C9    119.1
O8-C7-C9    108.6
C7-C9-C10   106.9
C7-C9-C11   113.2
C7-C9-C12   109.7
C10-C9-C11  107.7
C10-C9-C12  108.9

C#CCC[C@@H](O)[C@H](O)C(F)F

bond    length (Å)
C1#C2   1.206
C2-C3   1.462
C3-C4   1.530
C4-C5   1.515
C5-O6   1.427
C5-C7   1.532
C7-O8   1.406
C7-C9   1.517
C9-F10  1.368
C9-F11  1.357

angle       value (degrees)
C1-C2-C3    177.9
C2-C3-C4    112.1
C3-C4-C5    112.4
C4-C5-O6    106.9
C4-C5-C7    111.3
O6-C5-C7    109.2
C5-C7-O8    111.2
C5-C7-C9    112.3
O8-C7-C9    109.4
C7-C9-F10   110.8
C7-C9-F11   109.8
F10-C9-F11  106.6

C#CCC[C@@H](O)[C@@H](O)[C@@H]1CO1

bond     length (Å)
C1#C2    1.207
C2-C3    1.464
C3-C4    1.532
C4-C5    1.521
C5-O6    1.419
C5-C7    1.520
C7-O8    1.411
C7-C9    1.510
C9-C10   1.458
C10-O11  1.440
O11-C9   1.434

angle       value (degrees)
C1-C2-C3    178.7
C2-C3-C4    114.0
C3-C4-C5    113.9
C4-C5-O6    113.0
C4-C5-C7    111.1
O6-C5-C7    105.2
C5-C7-O8    108.1
C5-C7-C9    111.2
O8-C7-C9    110.7
C7-C9-C10   120.8
C7-C9-O11   113.8
C10-C9-O11  59.7
C9-C10-O11  59.3
C10-O11-C9  61.0

C#CCC[C@@H](O)[C@@H](O)[C@H]1CO1

bond     length (Å)
C1#C2    1.205
C2-C3    1.461
C3-C4    1.529
C4-C5    1.519
C5-O6    1.424
C5-C7    1.533
C7-O8    1.410
C7-C9    1.513
C9-C10   1.457
C10-O11  1.439
O11-C9   1.440

angle       value (degrees)
C1-C2-C3    178.2
C2-C3-C4    112.0
C3-C4-C5    111.4
C4-C5-O6    111.9
C4-C5-C7    113.6
O6-C5-C7    108.9
C5-C7-O8    109.1
C5-C7-C9    111.1
O8-C7-C9    112.2
C7-C9-C10   122.1
C7-C9-O11   115.3
C10-C9-O11  59.5
C9-C10-O11  59.7
C10-O11-C9  60.8